Conformers, calculated (gas phase, atoms numbered as in the SMILES, hydrogens last, ±0.1 kcal/mol)

**O=C(N[C@H]1CC[C@H]2N[C@H]21)[C@@]12CC[C@@H]1C[C@H]1CCC[C@@H]1C2**

{"conformer": "1", "shape": "O1-C2-N3-C4 -11°; C2-N3-C4-C5 160°; O1-C2-C10-C11 -143°", "relative_energy_kcal_per_mol": 0.00}
{"conformer": "2", "shape": "O1-C2-N3-C4 5°; C2-N3-C4-C5 98°; O1-C2-C10-C11 -145°", "relative_energy_kcal_per_mol": 0.03}
{"conformer": "3", "shape": "O1-C2-N3-C4 0°; C2-N3-C4-C5 115°; O1-C2-C10-C11 51°", "relative_energy_kcal_per_mol": 0.39}
{"conformer": "4", "shape": "O1-C2-N3-C4 -11°; C2-N3-C4-C5 156°; O1-C2-C10-C11 -46°; C2 on C10 axial; C11 on C10 axial; C12 on C13 axial; C16 on C15 equatorial; C18 on C19 equatorial", "relative_energy_kcal_per_mol": 0.66}
{"conformer": "5", "shape": "O1-C2-N3-C4 9°; C2-N3-C4-C5 90°; O1-C2-C10-C11 143°; C2 on C10 axial; C11 on C10 axial; C12 on C13 axial; C16 on C15 equatorial; C18 on C19 equatorial", "relative_energy_kcal_per_mol": 1.35}

**CN(C)C1CCN(C=O)CC1**

{"conformer": "1", "shape": "C1-N2-C4-C5 -55°; C6-N7-C8-O9 -3°", "relative_energy_kcal_per_mol": 0.00}
{"conformer": "2", "shape": "C1-N2-C4-C5 -178°; C6-N7-C8-O9 179°", "relative_energy_kcal_per_mol": 0.06}
{"conformer": "3", "shape": "C1-N2-C4-C5 169°; C6-N7-C8-O9 175°", "relative_energy_kcal_per_mol": 4.37}
{"conformer": "4", "shape": "C1-N2-C4-C5 49°; C6-N7-C8-O9 -1°", "relative_energy_kcal_per_mol": 4.59}
{"conformer": "5", "shape": "C1-N2-C4-C5 172°; C6-N7-C8-O9 2°", "relative_energy_kcal_per_mol": 4.82}

**COC(=O)c1c[nH]c(C(N)=O)n1**

{"conformer": "1", "shape": "C1-O2-C3-O4 0°; O2-C3-C5-C6 -180°; N7-C8-C9-N10 180°; C8-C9-N10-H18 180°", "relative_energy_kcal_per_mol": 0.00}
{"conformer": "2", "shape": "C1-O2-C3-O4 0°; O2-C3-C5-C6 0°; N7-C8-C9-N10 -180°; C8-C9-N10-H18 -1°", "relative_energy_kcal_per_mol": 0.47}